Enthalpies of isomers, calculated (isolated molecules, 298.15 K, ±0.2 kcal/mol)

**C8H16S**

isomer: ΔH relative to the lowest isomer listed (kcal/mol)
CC[C@@H]1CC[C@@H](S)CC1: 0.0
CC[C@@H]1CC[C@H](S)CC1: 1.2

**C6H10BNO4**

C=CO[C@H](/C=C\C(N)=O)B(O)O: 0.0
C=CO[C@H](/C=C/C(N)=O)B(O)O: 1.7